**Conformers of C=C[C@@H](S/C=C\C1CC1)B(O)O (calculated, isolated molecules, atoms numbered as in the SMILES, hydrogens last, from a machine-learned potential, ±0.4 kJ/mol)**

conformer: shape, ΔE (kJ/mol)
1: C1-C2-C3-S4 114°; C2-C3-S4-C5 -69°; C3-S4-C5-C6 -153°; C5-C6-C7-C8 -143°; C2-C3-B10-O11 20°, 0.0
2: C1-C2-C3-S4 125°; C2-C3-S4-C5 -53°; C3-S4-C5-C6 157°; C5-C6-C7-C8 -150°; C2-C3-B10-O11 -83°, 2.0
3: C1-C2-C3-S4 121°; C2-C3-S4-C5 68°; C3-S4-C5-C6 -97°; C5-C6-C7-C8 -148°; C2-C3-B10-O11 133°, 9.4
4: C1-C2-C3-S4 115°; C2-C3-S4-C5 56°; C3-S4-C5-C6 -145°; C5-C6-C7-C8 -138°; C2-C3-B10-O11 140°, 19.9